Geometry and vibrations, computed (isolated molecules, Å, at the energy minimum)

**FC(F)(F)c1ccc(Cc2ccccc2)nn1, C12H9F3N2**

26
FC(F)(F)c1ccc(Cc2ccccc2)nn1 C12H9F3N2
F 1.13 4.98 -0.05
C 1.72 4.09 -0.87
F 1.81 4.65 -2.07
F 2.96 3.90 -0.41
C 0.93 2.81 -0.91
C -0.22 2.63 -0.15
C -0.84 1.41 -0.28
C -0.28 0.47 -1.15
C -0.87 -0.90 -1.31
C -0.63 -1.75 -0.09
C -1.69 -2.15 0.73
C -1.45 -2.91 1.87
C -0.16 -3.28 2.20
C 0.90 -2.88 1.39
C 0.67 -2.12 0.26
N 0.84 0.71 -1.84
N 1.45 1.89 -1.72
H -0.60 3.41 0.49
H -1.74 1.17 0.28
H -1.95 -0.81 -1.49
H -0.42 -1.36 -2.19
H -2.70 -1.87 0.47
H -2.28 -3.22 2.49
H 0.03 -3.88 3.09
H 1.91 -3.17 1.65
H 1.49 -1.81 -0.37

Vibrational wavenumbers, cm⁻¹: 11, 26, 26, 36, 94, 161, 196, 230, 274, 334, 356, 368, 410, 420, 422, 479, 500, 583, 589, 616, 629, 652, 665, 712, 752, 776, 798, 835, 850, 862, 879, 928, 944, 990, 1005, 1008, 1018, 1050, 1059, 1080, 1099, 1147, 1156, 1174, 1199, 1201, 1211, 1217, 1226, 1252, 1319, 1343, 1350, 1366, 1399, 1479, 1485, 1489, 1532, 1606, 1631, 1634, 1653, 3059, 3118, 3168, 3174, 3188, 3196, 3197, 3209, 3228
Zero-point energy: 498 kJ/mol
Entropy at 298.15 K (vibrations below 60 cm^-1 counted as 60): 494.4 J/(mol K)
Rotational constants (GHz): 1.219, 0.201, 0.198

**COc1ccc(C[C@@](CN)(Cn2ncnc2F)C(C)(C)C)cn1, C16H24FN5O**

47
COc1ccc(C[C@@](CN)(Cn2ncnc2F)C(C)(C)C)cn1 C16H24FN5O
C -0.05 2.61 -5.72
O -0.01 3.20 -4.42
C -0.28 2.38 -3.39
C -0.24 2.96 -2.11
C -0.50 2.14 -1.03
C -0.78 0.78 -1.23
C -1.04 -0.17 -0.09
C 0.21 -0.81 0.57
C 1.14 -1.40 -0.53
N 2.06 -0.43 -1.13
C 1.06 0.26 1.29
N 0.46 0.91 2.45
N -0.62 1.73 2.36
C -0.77 2.15 3.61
N 0.15 1.68 4.50
C 0.88 0.93 3.72
F 1.94 0.27 4.10
C -0.25 -1.98 1.52
C 0.89 -2.44 2.44
C -1.44 -1.60 2.40
C -0.68 -3.21 0.70
C -0.81 0.34 -2.54
N -0.56 1.12 -3.61
H -1.03 2.20 -5.93
H 0.69 1.81 -5.79
H 0.19 3.41 -6.40
H -0.03 4.01 -2.00
H -0.50 2.54 -0.02
H -1.61 0.36 0.67
H -1.67 -0.98 -0.46
H 0.50 -1.90 -1.27
H 1.76 -2.17 -0.08
H 2.78 -0.93 -1.63
H 1.59 0.15 -1.80
H 1.33 1.04 0.58
H 2.00 -0.17 1.64
H -1.56 2.82 3.89
H 1.13 -1.71 3.20
H 1.80 -2.68 1.90
H 0.58 -3.35 2.96
H -1.26 -0.72 3.01
H -2.34 -1.43 1.82
H -1.65 -2.43 3.08
H -1.45 -2.97 -0.04
H -1.11 -3.95 1.38
H 0.15 -3.68 0.18
H -1.06 -0.69 -2.76

Vibrational wavenumbers, cm⁻¹: 33, 42, 59, 63, 75, 104, 114, 133, 152, 162, 174, 190, 210, 218, 232, 238, 250, 257, 266, 275, 314, 333, 341, 352, 366, 377, 391, 406, 421, 435, 463, 474, 484, 522, 551, 567, 607, 648, 670, 694, 713, 717, 761, 796, 810, 826, 854, 857, 869, 878, 900, 924, 940, 947, 948, 952, 962, 984, 1017, 1024, 1037, 1040, 1053, 1069, 1078, 1125, 1131, 1149, 1156, 1185, 1207, 1218, 1230, 1239, 1252, 1257, 1265, 1273, 1292, 1304, 1305, 1326, 1337, 1350, 1363, 1367, 1405, 1407, 1410, 1426, 1431, 1444, 1469, 1474, 1477, 1484, 1490, 1494, 1495, 1499, 1510, 1512, 1521, 1522, 1527, 1535, 1574, 1598, 1613, 1653, 1663, 3005, 3038, 3041, 3045, 3054, 3061, 3092, 3104, 3106, 3107, 3112, 3123, 3130, 3131, 3140, 3149, 3150, 3156, 3167, 3187, 3216, 3274, 3512, 3596
Zero-point energy: 1048 kJ/mol
Entropy at 298.15 K (vibrations below 60 cm^-1 counted as 60): 644.2 J/(mol K)
Rotational constants (GHz): 0.448, 0.159, 0.136

**CO[C@@H]1C[C@@H](C)N(/C=N/c2cccnc2)C1, C12H17N3O**

33
CO[C@@H]1C[C@@H](C)N(/C=N/c2cccnc2)C1 C12H17N3O
C -1.32 -3.67 -1.11
O -1.87 -2.39 -0.87
C -2.08 -2.13 0.51
C -2.89 -0.84 0.61
C -1.86 0.27 0.39
C -2.19 1.55 1.13
N -0.61 -0.34 0.85
C 0.58 0.15 0.45
N 0.70 1.26 -0.20
C 1.99 1.71 -0.45
C 2.30 2.26 -1.70
C 3.59 2.72 -1.93
C 4.53 2.64 -0.90
N 4.25 2.15 0.30
C 3.01 1.71 0.51
C -0.78 -1.74 1.22
H -1.28 -3.80 -2.18
H -1.94 -4.45 -0.67
H -0.30 -3.76 -0.71
H -2.56 -2.98 0.99
H -3.69 -0.82 -0.12
H -3.31 -0.76 1.61
H -1.75 0.49 -0.68
H -3.15 1.95 0.79
H -2.27 1.36 2.20
H -1.43 2.30 0.96
H 1.44 -0.47 0.71
H 1.54 2.30 -2.46
H 3.86 3.14 -2.88
H 5.54 2.99 -1.06
H 2.79 1.35 1.51
H -0.90 -1.85 2.30
H 0.07 -2.33 0.90

Vibrational wavenumbers, cm⁻¹: 28, 40, 72, 78, 84, 108, 163, 178, 231, 242, 262, 299, 304, 336, 368, 393, 420, 461, 488, 503, 559, 591, 630, 695, 725, 772, 797, 825, 868, 870, 893, 925, 933, 955, 975, 992, 995, 996, 1037, 1049, 1060, 1072, 1125, 1142, 1147, 1155, 1182, 1187, 1212, 1220, 1234, 1259, 1265, 1276, 1306, 1321, 1352, 1356, 1367, 1385, 1389, 1404, 1411, 1445, 1449, 1480, 1484, 1492, 1500, 1513, 1514, 1516, 1520, 1610, 1629, 1684, 3000, 3017, 3029, 3036, 3047, 3057, 3057, 3059, 3107, 3110, 3134, 3143, 3146, 3155, 3176, 3192, 3207
Zero-point energy: 739 kJ/mol
Entropy at 298.15 K (vibrations below 60 cm^-1 counted as 60): 516.0 J/(mol K)
Rotational constants (GHz): 1.090, 0.243, 0.225

**O=C(CC1CCC1)NO, C6H11NO2**

20
O=C(CC1CCC1)NO C6H11NO2
O 1.30 -1.45 -1.80
C 1.12 -0.27 -1.51
C 1.12 0.27 -0.11
C 0.04 -0.40 0.72
C -1.44 -0.09 0.41
C -1.71 -0.11 1.93
C -0.20 0.11 2.16
N 0.81 0.62 -2.49
O 0.97 0.15 -3.79
H 2.11 0.07 0.32
H 0.96 1.35 -0.12
H 0.21 -1.48 0.73
H -1.98 -0.78 -0.22
H -1.54 0.92 0.01
H -2.40 0.63 2.33
H -2.01 -1.10 2.26
H 0.03 1.18 2.24
H 0.29 -0.42 2.98
H 1.11 1.58 -2.41
H 1.20 -0.79 -3.62

Vibrational wavenumbers, cm⁻¹: 34, 60, 105, 164, 237, 297, 318, 400, 420, 432, 492, 603, 656, 755, 775, 810, 888, 914, 939, 973, 983, 991, 1056, 1075, 1122, 1142, 1203, 1210, 1254, 1260, 1265, 1273, 1280, 1309, 1342, 1393, 1436, 1479, 1484, 1491, 1518, 1564, 1732, 3035, 3050, 3053, 3072, 3078, 3095, 3117, 3122, 3136, 3567, 3632
Zero-point energy: 449 kJ/mol
Entropy at 298.15 K (vibrations below 60 cm^-1 counted as 60): 398.8 J/(mol K)
Rotational constants (GHz): 4.071, 0.790, 0.759